## Calculated conformers (isolated molecules, atoms numbered as in the SMILES, hydrogens last, from a machine-learned potential, ±0.004 eV)

### CC(C)(C)[C@@H]1C(=O)OC[C@@H]1C=O

| conformer | shape | energy above the lowest (eV) |
| --- | --- | --- |
| 1 | C1-C2-C5-C6 52°; C9-C10-C11-O12 128° | 0.000 |
| 2 | C1-C2-C5-C6 -60°; C9-C10-C11-O12 -8° | 0.050 |
| 3 | C1-C2-C5-C6 51°; C9-C10-C11-O12 -8° | 0.052 |
| 4 | C1-C2-C5-C6 -178°; C9-C10-C11-O12 132° | 0.125 |

### CC(C)(C)[C@@H]1C(=O)OC[C@H]1C=O

| conformer | shape | energy above the lowest (eV) |
| --- | --- | --- |
| 1 | C1-C2-C5-C6 171°; C9-C10-C11-O12 -112° | 0.000 |
| 2 | C1-C2-C5-C6 -179°; C9-C10-C11-O12 -7° | 0.019 |
| 3 | C1-C2-C5-C6 171°; C9-C10-C11-O12 0° | 0.042 |

### C[C@@H]1C[C@@H](P(C)C)[C@@H](S(=O)(=O)c2nccnc2N)C1

| conformer | shape | energy above the lowest (eV) |
| --- | --- | --- |
| 1 | C3-C4-P5-C6 -165°; C4-C8-S9-O10 -64°; C8-S9-C12-N13 59°; N16-C17-N18-H36 -15°; hydrogen bond N18-H···O10 1.96 Å | 0.000 |
| 2 | C3-C4-P5-C6 -159°; C4-C8-S9-O10 -65°; C8-S9-C12-N13 54°; N16-C17-N18-H36 -167°; hydrogen bond N18-H···O10 1.95 Å | 0.003 |
| 3 | C3-C4-P5-C6 -172°; C4-C8-S9-O10 62°; C8-S9-C12-N13 48°; N16-C17-N18-H36 -170°; hydrogen bond N18-H···O10 1.96 Å | 0.008 |
| 4 | C3-C4-P5-C6 27°; C4-C8-S9-O10 170°; C8-S9-C12-N13 -45°; N16-C17-N18-H36 167°; hydrogen bond N18-H···O11 1.99 Å | 0.030 |

### C[C@@H]1C[C@H](P(C)C)[C@@H](S(=O)(=O)c2nccnc2N)C1

| conformer | shape | energy above the lowest (eV) |
| --- | --- | --- |
| 1 | C3-C4-P5-C6 167°; C4-C8-S9-O10 -60°; C8-S9-C12-N13 43°; N16-C17-N18-H36 -10°; hydrogen bond N18-H···O11 1.98 Å | 0.000 |
| 2 | C3-C4-P5-C6 -175°; C4-C8-S9-O10 73°; C8-S9-C12-N13 45°; N16-C17-N18-H36 -9°; hydrogen bond N18-H···O10 1.97 Å | 0.033 |
| 3 | C3-C4-P5-C6 49°; C4-C8-S9-O10 56°; C8-S9-C12-N13 97°; N16-C17-N18-H36 157°; hydrogen bond N18-H···O11 2.02 Å | 0.065 |
| 4 | C3-C4-P5-C6 62°; C4-C8-S9-O10 -52°; C8-S9-C12-N13 83°; N16-C17-N18-H36 161°; hydrogen bond N18-H···O10 1.96 Å | 0.067 |